Calculated reaction thermochemistry (gas phase, 298.15 K, from a machine-learned potential, ±0.03 eV):

reaction	type	ΔH (eV)
CS(=O)(=O)c1ccccc1[N+](=O)[O-] + 3 hydrogen, [H][H] = CS(=O)(=O)c1ccccc1N + 2 water, O	reduction of the nitro group with hydrogen	-5.248
CSc1ccccc1Br + nitric acid, O[N+](=O)[O-] = CSc1cc([N+](=O)[O-])ccc1Br + water, O	nitration of the aromatic ring with nitric acid	-1.258